## Conformers (computed, isolated molecules, atoms numbered as in the SMILES, hydrogens last, from a machine-learned potential, ±0.1 kcal/mol)

### O=C(/C=C/Cc1ccccc1)CS

| conformer | shape | relative energy (kcal/mol) |
| --- | --- | --- |
| 1 | O1-C2-C3-C4 -179°; C3-C4-C5-C6 122°; C4-C5-C6-C7 -39°; O1-C2-C12-S13 -99°; C2-C12-S13-H25 61° | 0.00 |
| 2 | O1-C2-C3-C4 178°; C3-C4-C5-C6 -120°; C4-C5-C6-C7 78°; O1-C2-C12-S13 -97°; C2-C12-S13-H25 60° | 0.05 |
| 3 | O1-C2-C3-C4 179°; C3-C4-C5-C6 -120°; C4-C5-C6-C7 -103°; O1-C2-C12-S13 1°; C2-C12-S13-H25 -1° | 0.14 |
| 4 | O1-C2-C3-C4 2°; C3-C4-C5-C6 0°; C4-C5-C6-C7 -90°; O1-C2-C12-S13 -110°; C2-C12-S13-H25 -71° | 0.30 |
| 5 | O1-C2-C3-C4 -4°; C3-C4-C5-C6 117°; C4-C5-C6-C7 -82°; O1-C2-C12-S13 1°; C2-C12-S13-H25 -1° | 0.36 |

### O=C(/C=C\Cc1ccccc1)CS

| conformer | shape | relative energy (kcal/mol) |
| --- | --- | --- |
| 1 | O1-C2-C3-C4 -12°; C3-C4-C5-C6 106°; C4-C5-C6-C7 -87°; O1-C2-C12-S13 113°; C2-C12-S13-H25 -60° | 0.00 |
| 2 | O1-C2-C3-C4 -21°; C3-C4-C5-C6 109°; C4-C5-C6-C7 -77°; O1-C2-C12-S13 2°; C2-C12-S13-H25 -3° | 0.16 |
| 3 | O1-C2-C3-C4 -6°; C3-C4-C5-C6 -120°; C4-C5-C6-C7 79°; O1-C2-C12-S13 -109°; C2-C12-S13-H25 60° | 0.32 |

### O=C(/C=C\Cl)CC(F)F

| conformer | shape | relative energy (kcal/mol) |
| --- | --- | --- |
| 1 | O1-C2-C3-C4 169°; O1-C2-C6-C7 13°; C2-C6-C7-F8 72° | 0.00 |
| 2 | O1-C2-C3-C4 10°; O1-C2-C6-C7 46°; C2-C6-C7-F8 70° | 1.37 |
| 3 | O1-C2-C3-C4 -165°; O1-C2-C6-C7 66°; C2-C6-C7-F8 65° | 1.43 |
| 4 | O1-C2-C3-C4 -16°; O1-C2-C6-C7 -50°; C2-C6-C7-F8 172° | 1.43 |

### O=C(/C=C/Cl)C[C@H]1CO1

| conformer | shape | relative energy (kcal/mol) |
| --- | --- | --- |
| 1 | O1-C2-C3-C4 172°; O1-C2-C6-C7 -97°; C2-C6-C7-C8 -156° | 0.00 |
| 2 | O1-C2-C3-C4 -3°; O1-C2-C6-C7 -120°; C2-C6-C7-C8 -149° | 0.41 |
| 3 | O1-C2-C3-C4 -1°; O1-C2-C6-C7 -1°; C2-C6-C7-C8 94° | 0.63 |
| 4 | O1-C2-C3-C4 179°; O1-C2-C6-C7 0°; C2-C6-C7-C8 95° | 0.77 |

### O=C(/C=C/Cl)COC(F)(F)F

| conformer | shape | relative energy (kcal/mol) |
| --- | --- | --- |
| 1 | O1-C2-C3-C4 1°; O1-C2-C6-O7 -174°; C2-C6-O7-C8 -176°; C6-O7-C8-F9 62° | 0.00 |
| 2 | O1-C2-C3-C4 3°; O1-C2-C6-O7 -163°; C2-C6-O7-C8 90°; C6-O7-C8-F9 66° | 0.11 |
| 3 | O1-C2-C3-C4 -170°; O1-C2-C6-O7 -146°; C2-C6-O7-C8 82°; C6-O7-C8-F9 -176° | 1.07 |
| 4 | O1-C2-C3-C4 -170°; O1-C2-C6-O7 -136°; C2-C6-O7-C8 179°; C6-O7-C8-F9 -60° | 1.40 |
| 5 | O1-C2-C3-C4 0°; O1-C2-C6-O7 0°; C2-C6-O7-C8 -180°; C6-O7-C8-F9 -180° | 1.41 |

### O=C(/C=C/Cl)Cc1ccc(F)cc1

| conformer | shape | relative energy (kcal/mol) |
| --- | --- | --- |
| 1 | O1-C2-C3-C4 3°; O1-C2-C6-C7 115°; C2-C6-C7-C8 114° | 0.00 |
| 2 | O1-C2-C3-C4 4°; O1-C2-C6-C7 112°; C2-C6-C7-C8 -62° | 0.00 |
| 3 | O1-C2-C3-C4 -1°; O1-C2-C6-C7 -110°; C2-C6-C7-C8 -113° | 0.01 |
| 4 | O1-C2-C3-C4 176°; O1-C2-C6-C7 -102°; C2-C6-C7-C8 50° | 0.34 |
| 5 | O1-C2-C3-C4 -3°; O1-C2-C6-C7 5°; C2-C6-C7-C8 104° | 0.93 |